# Conformers, computed (gas phase, atoms numbered as in the SMILES, hydrogens last, machine-learned potential, ±0.004 eV)

## CS/C=C/C=C/C=C/C(C)=O

conformer: shape | ΔE (eV)
1: C1-S2-C3-C4 -180°; C3-C4-C5-C6 -180°; C5-C6-C7-C8 -180°; C7-C8-C9-C10 0° | 0.000
2: C1-S2-C3-C4 -175°; C3-C4-C5-C6 -180°; C5-C6-C7-C8 -180°; C7-C8-C9-C10 -179° | 0.008
3: C1-S2-C3-C4 -156°; C3-C4-C5-C6 23°; C5-C6-C7-C8 179°; C7-C8-C9-C10 -2° | 0.122
4: C1-S2-C3-C4 -166°; C3-C4-C5-C6 178°; C5-C6-C7-C8 -19°; C7-C8-C9-C10 1° | 0.132
5: C1-S2-C3-C4 153°; C3-C4-C5-C6 -25°; C5-C6-C7-C8 -180°; C7-C8-C9-C10 -179° | 0.135

## CS/C=C/C=C/C=C\C(C)=O

1: C1-S2-C3-C4 177°; C3-C4-C5-C6 -180°; C5-C6-C7-C8 -180°; C7-C8-C9-C10 180° | 0.000
2: C1-S2-C3-C4 -160°; C3-C4-C5-C6 179°; C5-C6-C7-C8 180°; C7-C8-C9-C10 0° | 0.084
3: C1-S2-C3-C4 168°; C3-C4-C5-C6 -179°; C5-C6-C7-C8 -180°; C7-C8-C9-C10 1° | 0.085
4: C1-S2-C3-C4 160°; C3-C4-C5-C6 -16°; C5-C6-C7-C8 -177°; C7-C8-C9-C10 -176° | 0.105
5: C1-S2-C3-C4 -77°; C3-C4-C5-C6 -178°; C5-C6-C7-C8 -180°; C7-C8-C9-C10 -180° | 0.125

## CS/C=C/C=C\C=C\C(C)=O

1: C1-S2-C3-C4 -158°; C3-C4-C5-C6 -180°; C5-C6-C7-C8 180°; C7-C8-C9-C10 0° | 0.000
2: C1-S2-C3-C4 -180°; C3-C4-C5-C6 180°; C5-C6-C7-C8 180°; C7-C8-C9-C10 0° | 0.002
3: C1-S2-C3-C4 176°; C3-C4-C5-C6 -178°; C5-C6-C7-C8 178°; C7-C8-C9-C10 178° | 0.014
4: C1-S2-C3-C4 -168°; C3-C4-C5-C6 -39°; C5-C6-C7-C8 171°; C7-C8-C9-C10 -1° | 0.142

## O=C(Cc1ccco1)OCBr

1: O1-C2-C3-C4 -20°; C2-C3-C4-C5 109°; O1-C2-O9-C10 -4°; C2-O9-C10-Br11 -85° | 0.000
2: O1-C2-C3-C4 -136°; C2-C3-C4-C5 -118°; O1-C2-O9-C10 -2°; C2-O9-C10-Br11 -85° | 0.003
3: O1-C2-C3-C4 104°; C2-C3-C4-C5 105°; O1-C2-O9-C10 -7°; C2-O9-C10-Br11 -84° | 0.021
4: O1-C2-C3-C4 112°; C2-C3-C4-C5 -82°; O1-C2-O9-C10 -6°; C2-O9-C10-Br11 -83° | 0.022
5: O1-C2-C3-C4 -124°; C2-C3-C4-C5 -118°; O1-C2-O9-C10 1°; C2-O9-C10-Br11 -170° | 0.099

## COC(=O)[C@H](O)C(=O)Cc1ccc(N)cc1

1: C1-O2-C3-O4 4°; O2-C3-C5-O6 176°; C3-C5-O6-H21 6°; C3-C5-C7-O8 -96°; C5-C7-C9-C10 -69°; hydrogen bond O6-H···O4 2.00 Å | 0.000
2: C1-O2-C3-O4 5°; O2-C3-C5-O6 176°; C3-C5-O6-H21 6°; C3-C5-C7-O8 -102°; C5-C7-C9-C10 -79°; hydrogen bond O6-H···O4 2.01 Å | 0.021
3: C1-O2-C3-O4 1°; O2-C3-C5-O6 24°; C3-C5-O6-H21 -110°; C3-C5-C7-O8 118°; C5-C7-C9-C10 -68°; hydrogen bond O6-H···O8 1.99 Å | 0.042
4: C1-O2-C3-O4 -1°; O2-C3-C5-O6 -87°; C3-C5-O6-H21 -119°; C3-C5-C7-O8 124°; C5-C7-C9-C10 -27°; hydrogen bond O6-H···O8 1.97 Å | 0.078
5: C1-O2-C3-O4 2°; O2-C3-C5-O6 -123°; C3-C5-O6-H21 -94°; C3-C5-C7-O8 102°; C5-C7-C9-C10 58°; hydrogen bond O6-H···O8 2.04 Å | 0.089

## O=C(O)Cn1cccc1

1: O1-C2-O3-H10 0°; O1-C2-C4-N5 0°; C2-C4-N5-C6 -87° | 0.000
2: O1-C2-O3-H10 -180°; O1-C2-C4-N5 -180°; C2-C4-N5-C6 -86° | 0.037
3: O1-C2-O3-H10 0°; O1-C2-C4-N5 66°; C2-C4-N5-C6 -85° | 0.056
4: O1-C2-O3-H10 -180°; O1-C2-C4-N5 0°; C2-C4-N5-C6 -86° | 0.252